A relaxed molecule: calculated positions (Å); atoms in the order of the SMILES, hydrogens last

C=C[C@@H]1C(=O)N[C@@H]1Br

{"atoms": ["C", "C", "C", "C", "O", "N", "C", "Br", "H", "H", "H", "H", "H", "H"],
 "positions": [[1.076, -1.759, -1.302], [0.546, -1.133, -0.253], [0.1, 0.283, -0.302], [0.623, 1.229, 0.81], [1.692, 1.571, 1.219], [-0.667, 1.57, 1.157], [-1.307, 0.681, 0.237], [-2.344, -0.743, 1.085], [1.191, -1.261, -2.255], [1.409, -2.784, -1.231], [0.443, -1.648, 0.693], [0.275, 0.712, -1.289], [-1.041, 2.142, 1.897], [-1.996, 1.136, -0.465]]}